**Heats of reaction, computed (gas phase, 298.15 K, ±0.6 kcal/mol)**

{"reaction": "C1COC2NCC2C1 + chlorine (ClCl) -> ClC1CCOC2NCC12 + hydrogen chloride (Cl)", "type": "chlorination of a saturated carbon", "reaction_enthalpy_kcal_per_mol": -33.3, "gibbs_energy_of_reaction_kcal_per_mol": -32.7}
{"reaction": "C1COC2NCC2C1 + chlorine (ClCl) -> ClC1COC2NCC2C1 + hydrogen chloride (Cl)", "type": "chlorination of a saturated carbon", "reaction_enthalpy_kcal_per_mol": -32.0, "gibbs_energy_of_reaction_kcal_per_mol": -31.4}
{"reaction": "C1COC2NCNC2C1 + chlorine (ClCl) -> ClC1COC2NCNC2C1 + hydrogen chloride (Cl)", "type": "chlorination of a saturated carbon", "reaction_enthalpy_kcal_per_mol": -27.1, "gibbs_energy_of_reaction_kcal_per_mol": -26.9}
{"reaction": "C1COC2NCNC2C1 + chlorine (ClCl) -> ClC12CCCOC1NCN2 + hydrogen chloride (Cl)", "type": "chlorination of a saturated carbon", "reaction_enthalpy_kcal_per_mol": -34.6, "gibbs_energy_of_reaction_kcal_per_mol": -34.3}
{"reaction": "C1COC2NCOC2C1 + chlorine (ClCl) -> ClC12NCOC1CCCO2 + hydrogen chloride (Cl)", "type": "chlorination of a saturated carbon", "reaction_enthalpy_kcal_per_mol": -33.8, "gibbs_energy_of_reaction_kcal_per_mol": -32.7}
{"reaction": "C1COC2NCOC2C1 + chlorine (ClCl) -> ClC12CCCOC1NCO2 + hydrogen chloride (Cl)", "type": "chlorination of a saturated carbon", "reaction_enthalpy_kcal_per_mol": -34.7, "gibbs_energy_of_reaction_kcal_per_mol": -33.8}
{"reaction": "C1COC2OCC2C1 + chlorine (ClCl) -> ClC12CCCOC1OC2 + hydrogen chloride (Cl)", "type": "chlorination of a saturated carbon", "reaction_enthalpy_kcal_per_mol": -32.3, "gibbs_energy_of_reaction_kcal_per_mol": -31.6}
{"reaction": "C1COC2OCC2C1 + chlorine (ClCl) -> ClC1COC2OCC2C1 + hydrogen chloride (Cl)", "type": "chlorination of a saturated carbon", "reaction_enthalpy_kcal_per_mol": -30.8, "gibbs_energy_of_reaction_kcal_per_mol": -30.3}
{"reaction": "C1COC2OCNC2C1 + chlorine (ClCl) -> ClC1CCOC2OCNC12 + hydrogen chloride (Cl)", "type": "chlorination of a saturated carbon", "reaction_enthalpy_kcal_per_mol": -32.7, "gibbs_energy_of_reaction_kcal_per_mol": -31.9}
{"reaction": "C1COC2OCNC2C1 + chlorine (ClCl) -> ClC1COC2OCNC2C1 + hydrogen chloride (Cl)", "type": "chlorination of a saturated carbon", "reaction_enthalpy_kcal_per_mol": -32.8, "gibbs_energy_of_reaction_kcal_per_mol": -32.0}
{"reaction": "C1COC2SC2C1 + chlorine (ClCl) -> ClC12OCCCC1S2 + hydrogen chloride (Cl)", "type": "chlorination of a saturated carbon", "reaction_enthalpy_kcal_per_mol": -27.8, "gibbs_energy_of_reaction_kcal_per_mol": -27.3}
{"reaction": "C1COC2SC2C1 + chlorine (ClCl) -> ClC1CCOC2SC12 + hydrogen chloride (Cl)", "type": "chlorination of a saturated carbon", "reaction_enthalpy_kcal_per_mol": -30.3, "gibbs_energy_of_reaction_kcal_per_mol": -29.8}
{"reaction": "C1COC2SCCC2C1 + hydrogen peroxide (OO) -> O=S1CCC2CCCOC21 + water (O)", "type": "oxidation of the sulfur atom with hydrogen peroxide", "reaction_enthalpy_kcal_per_mol": -49.7, "gibbs_energy_of_reaction_kcal_per_mol": -48.6}
{"reaction": "C1COC2SCCC2C1 + chlorine (ClCl) -> ClC12CCCOC1SCC2 + hydrogen chloride (Cl)", "type": "chlorination of a saturated carbon", "reaction_enthalpy_kcal_per_mol": -32.3, "gibbs_energy_of_reaction_kcal_per_mol": -31.5}
{"reaction": "C1COCCCSC1 + hydrogen peroxide (OO) -> O=S1CCCOCCC1 + water (O)", "type": "oxidation of the sulfur atom with hydrogen peroxide", "reaction_enthalpy_kcal_per_mol": -51.4, "gibbs_energy_of_reaction_kcal_per_mol": -49.9}
{"reaction": "C1COCCCSC1 + chlorine (ClCl) -> ClC1CCOCCCS1 + hydrogen chloride (Cl)", "type": "chlorination of a saturated carbon", "reaction_enthalpy_kcal_per_mol": -28.4, "gibbs_energy_of_reaction_kcal_per_mol": -27.6}